Proton affinities of O=S(=O)(O)Oc1ccc(Br)o1, computed (isolated molecules, 298.15 K, from a machine-learned potential, ±0.5 kcal/mol):

ion formed: atom, proton affinity (kcal/mol)
O=S(O)(=[OH+])Oc1ccc(Br)o1: O, 173.8
O=S(=O)([OH2+])Oc1ccc(Br)o1: O, 160.6
O=S(=O)(O)[OH+]c1ccc(Br)o1: O, 160.0